**Computed conformers of F[C@@H]1C=CCC[C@@H]1[SiH3] (gas phase, atoms numbered as in the SMILES, hydrogens last, machine-learned potential, ±0.1 kcal/mol)**

| conformer | shape | relative energy (kcal/mol) |
| --- | --- | --- |
| 1 | differs in other angles | 0.00 |
| 2 | differs in other angles | 0.97 |